Electron affinities of radicals, calculated (isolated molecules, 298.15 K, ±2 kJ/mol)

radical: anion, electron affinity (kJ/mol)
- [CH2]S(=O)(=O)c1cscc1CC: [CH2-]S(=O)(=O)c1cscc1CC, 236
- CC1C[CH]C(=O)C(S(C)(=O)=O)C1: CC1C[CH-]C(=O)C(S(C)(=O)=O)C1, 219
- CC1CCC(=O)[C](S(C)(=O)=O)C1: CC1CCC(=O)[C-](S(C)(=O)=O)C1, 276
- [CH2]S(=O)(=O)C1CC(C)CCC1=O: [CH2-]S(=O)(=O)C1CC(C)CCC1=O, 244
- CC(=O)OOC(=O)[CH]S(C)=O: CC(=O)OOC(=O)[CH-]S(C)=O, 300
- [CH2]C(=O)Oc1cccc2cc(OC)[nH]c12: [CH2-]C(=O)Oc1cccc2cc(OC)[nH]c12, 233
- COC1=Cc2cccc(OC(C)=O)c2[N]1: COc1cc2cccc(OC(C)=O)c2[n-]1, 252
- [CH2]C(=O)OC1CCC(Br)CC1: [CH2-]C(=O)OC1CCC(Br)CC1, 192
- [NH]C1CC(S)OC1=O: [NH-]C1CC(S)OC1=O, 167
- N[C]1CC(S)OC1=O: N[C-]1CC(S)OC1=O, 140
- NC1CC([S])OC1=O: NC1CC([S-])OC1=O, 283
- [O]CN1CCC(Br)CC1: [O-]CN1CCC(Br)CC1, 228
- CN(C)c1cccc(S(=O)(=O)[N]CCO)c1: CN(C)c1cccc(S(=O)(=O)[N-]CCO)c1, 317
- [O]Cc1cc(-c2ccccc2)on1: [O-]Cc1cc(-c2ccccc2)on1, 230
- COC1=C[N]C(F)=N1: COc1c[n-]c(F)n1, 220